Calculated positions (Å) and forces (eV/Å, ±0.009), a distorted molecule. Atoms in the order of the SMILES, hydrogens last

CC/C=C/OCC(C)C

Energy above the relaxed shape: 1.732 eV

Positions:
C1 1.205 -0.855 -3.933
C2 1.792 -1.328 -2.499
C3 0.978 -0.686 -1.423
C4 0.285 -1.433 -0.558
O5 -0.406 -1.013 0.420
C6 -0.502 0.469 0.735
C7 -1.378 0.694 1.997
C8 -1.443 2.185 2.086
C9 -0.742 0.117 3.135
H10 1.274 0.118 -4.056
H11 0.175 -1.263 -4.013
H12 1.769 -1.389 -4.717
H13 2.824 -1.109 -2.459
H14 1.618 -2.418 -2.421
H15 1.074 0.374 -1.297
H16 0.230 -2.467 -0.534
H17 -0.873 0.826 -0.215
H18 0.557 0.784 0.931
H19 -2.238 0.283 1.776
H20 -1.938 2.634 1.163
H21 -2.021 2.498 2.900
H22 -0.513 2.736 2.227
H23 -0.682 -0.914 3.048
H24 -1.332 0.348 4.059
H25 0.293 0.542 3.403

Forces:
C1 0.307 -6.427 1.513
C2 -2.728 -0.099 -1.758
C3 0.967 -0.663 -0.113
C4 1.814 1.278 -2.155
O5 -2.996 2.691 4.726
C6 1.321 -2.541 -0.313
C7 5.106 2.969 -2.987
C8 -0.885 1.558 -1.938
C9 1.584 1.134 4.174
H10 0.095 4.600 -0.548
H11 0.505 0.703 0.127
H12 -0.059 0.409 0.153
H13 1.166 0.236 0.180
H14 0.429 0.440 -0.158
H15 -0.194 0.375 0.030
H16 0.281 -2.023 -0.731
H17 -0.252 0.887 0.109
H18 -0.913 0.047 -0.275
H19 -4.698 -1.900 -0.729
H20 0.603 -0.533 1.065
H21 -1.133 0.342 1.301
H22 0.411 -0.573 -0.221
H23 0.343 -2.019 -0.013
H24 0.285 -0.313 -0.602
H25 -1.359 -0.576 -0.833